Calculated forces (eV/Å, ±0.009) and positions (Å), a distorted molecule. Atoms in the order of the SMILES, hydrogens last

CP(C)[C@H](O)/C=C\c1ccc(N)cc1

Energy above the relaxed shape: 9.978 eV

Forces:
C1 2.923 -2.445 6.548
P2 -5.378 -0.996 -4.816
C3 10.806 3.761 12.479
C4 9.675 3.544 17.089
O5 0.206 4.230 -2.404
C6 2.225 -1.769 1.423
C7 -3.299 3.506 2.357
C8 3.134 -3.644 0.406
C9 -3.566 -3.755 -4.065
C10 1.454 6.683 2.536
C11 0.574 1.086 -7.478
N12 -2.842 -3.272 2.177
C13 0.515 -3.256 8.617
C14 -1.421 0.343 -3.977
H15 -1.311 2.006 -0.862
H16 -0.387 -0.175 -0.167
H17 0.302 0.891 -0.653
H18 -1.788 -0.428 -0.083
H19 -8.290 -3.831 -12.814
H20 0.913 0.487 -0.072
H21 -5.007 -4.659 -13.681
H22 -2.102 -3.228 0.571
H23 -1.003 0.792 -2.612
H24 0.442 -0.298 0.127
H25 0.916 3.757 0.243
H26 0.060 1.051 -0.210
H27 0.225 -0.267 1.306
H28 1.538 2.046 -1.233
H29 0.217 -1.209 -0.600
H30 0.268 -0.951 -0.155

Positions:
C1 1.169 2.834 2.551
P2 0.647 2.397 1.047
C3 -0.962 3.602 1.003
C4 -0.668 0.832 1.266
O5 -1.257 0.945 2.567
C6 0.432 -0.301 1.692
C7 0.993 -1.339 0.933
C8 0.429 -1.503 -0.382
C9 0.542 -0.527 -1.311
C10 0.013 -0.984 -2.588
C11 -0.321 -2.199 -2.929
N12 -0.300 -2.370 -4.491
C13 0.089 -3.200 -2.236
C14 0.368 -2.859 -0.762
H15 1.980 1.987 2.881
H16 1.691 3.792 2.652
H17 0.433 2.620 3.369
H18 -0.336 4.539 0.961
H19 -1.437 3.341 0.338
H20 -1.586 3.427 1.902
H21 -0.767 0.519 0.466
H22 -1.766 0.249 2.825
H23 0.783 -0.361 2.843
H24 1.545 -2.109 1.419
H25 0.552 0.405 -0.950
H26 -0.060 -0.315 -3.412
H27 -0.848 -1.713 -5.084
H28 -0.915 -3.287 -4.454
H29 -0.081 -4.214 -2.445
H30 0.386 -3.538 0.060